Bond strengths (computed, gas phase, 298.15 K, ±0.5 kcal/mol):

**CC(=O)OCC(C=O)C1CCC1**

bond: radicals formed, bond dissociation enthalpy (kcal/mol)
C-C: [CH3] (methyl radical) + O=[C]OCC(C=O)C1CCC1, 94.6
C-O: C[C]=O (acetyl radical) + [O]CC(C=O)C1CCC1, 99.9
C-O: CC([O])=O + [CH2]C(C=O)C1CCC1, 88.2
C-C: [CH2]OC(C)=O + O=C[CH]C1CCC1, 77.9
C-C: CC(=O)OC[CH]C1CCC1 + [CH]=O (formyl radical), 80.8
C-C: CC(=O)OC[CH]C=O + [CH]1CCC1, 81.9
C-H: [CH2]C(=O)OCC(C=O)C1CCC1 + [H] (hydrogen atom), 98.0
C-H: CC(=O)O[CH]C(C=O)C1CCC1 + [H] (hydrogen atom), 97.5
C-H: CC(=O)OC[C](C=O)C1CCC1 + [H] (hydrogen atom), 89.3
C-H: CC(=O)OCC([C]=O)C1CCC1 + [H] (hydrogen atom), 89.1
C-H: CC(=O)OCC(C=O)[C]1CCC1 + [H] (hydrogen atom), 97.7
C-H: CC(=O)OCC(C=O)C1[CH]CC1 + [H] (hydrogen atom), 100.1
C-H: CC(=O)OCC(C=O)C1C[CH]C1 + [H] (hydrogen atom), 99.4

**CC(C)(C)C(C=O)Cc1ccccc1**

C-C: [CH3] (methyl radical) + C[C](C)C(C=O)Cc1ccccc1, 84.2
C-C: C[C](C)C (tert-butyl radical) + O=C[CH]Cc1ccccc1, 74.6
C-C: CC(C)(C)[CH]Cc1ccccc1 + [CH]=O (formyl radical), 81.4
C-C: CC(C)(C)[CH]C=O + [CH2]c1ccccc1 (benzyl radical), 66.9
C-C: [CH2]C(C=O)C(C)(C)C + [c]1ccccc1 (phenyl radical), 102.7
C-H: [CH2]C(C)(C)C(C=O)Cc1ccccc1 + [H] (hydrogen atom), 102.3
C-H: CC(C)(C)[C](C=O)Cc1ccccc1 + [H] (hydrogen atom), 87.5
C-H: CC(C)(C)C([C]=O)Cc1ccccc1 + [H] (hydrogen atom), 88.7
C-H: CC(C)(C)C([CH]c1ccccc1)C=O + [H] (hydrogen atom), 87.3
C-H: CC(C)(C)C(C=O)Cc1[c]cccc1 + [H] (hydrogen atom), 112.2
C-H: CC(C)(C)C(C=O)Cc1c[c]ccc1 + [H] (hydrogen atom), 112.4
C-H: CC(C)(C)C(C=O)Cc1cc[c]cc1 + [H] (hydrogen atom), 112.8

**CC(C)(C)CC(Br)C=O**

C-C: [CH3] (methyl radical) + C[C](C)CC(Br)C=O, 85.9
C-C: C[C](C)C (tert-butyl radical) + [CH2]C(Br)C=O, 83.6
C-C: [CH2]C(C)(C)C + O=C[CH]Br, 80.9
C-Br: CC(C)(C)C[CH]C=O + [Br] (bromine atom), 58.4
C-C: CC(C)(C)C[CH]Br + [CH]=O (formyl radical), 79.5
C-H: [CH2]C(C)(C)CC(Br)C=O + [H] (hydrogen atom), 102.0
C-H: CC(C)(C)[CH]C(Br)C=O + [H] (hydrogen atom), 95.4
C-H: CC(C)(C)C[C](Br)C=O + [H] (hydrogen atom), 85.5
C-H: CC(C)(C)CC(Br)[C]=O + [H] (hydrogen atom), 91.3